Isomers (computed, isolated molecules, 298.15 K):

C7H10F2O (±0.8 kJ/mol):

isomer: enthalpy above the lowest of these (kJ/mol)
- O=C1[C@H](CF)CC[C@H]1CF: 0
- O=C1[C@@H](CF)CC[C@H]1CF: 4

C9H9N3 (±2 kJ/mol):

- Cc1c(N)ccc2cncnc12: 0
- Nc1ccc(-c2ccn[nH]2)cc1: 66
- N#CCC(=N)c1ccc(N)cc1: 72
- c1ccc(Cc2nnc[nH]2)cc1: 77
- NNc1ccc2cnccc2c1: 116
- [N-]=[N+]=Nc1ccc(C2CC2)cc1: 281